Calculated torsional profiles (gas phase, the rest relaxed at each angle, atoms numbered as in the SMILES, hydrogens last, from a machine-learned potential, ±0.4 kJ/mol)

NC(=O)C1C=CC=C1:

{"n1_c2_c4_c5_angle_degrees": 0, "energy_kj_per_mol": 1.9}
{"n1_c2_c4_c5_angle_degrees": 30, "energy_kj_per_mol": 0.1}
{"n1_c2_c4_c5_angle_degrees": 60, "energy_kj_per_mol": 1.7}
{"n1_c2_c4_c5_angle_degrees": 90, "energy_kj_per_mol": 0.0}
{"n1_c2_c4_c5_angle_degrees": 120, "energy_kj_per_mol": 2.3}
{"n1_c2_c4_c5_angle_degrees": 150, "energy_kj_per_mol": 7.5}
{"n1_c2_c4_c5_angle_degrees": 180, "energy_kj_per_mol": 11.0}
{"n1_c2_c4_c5_angle_degrees": 210, "energy_kj_per_mol": 7.5}
{"n1_c2_c4_c5_angle_degrees": 240, "energy_kj_per_mol": 2.3}
{"n1_c2_c4_c5_angle_degrees": 270, "energy_kj_per_mol": 0.0}
{"n1_c2_c4_c5_angle_degrees": 300, "energy_kj_per_mol": 1.7}
{"n1_c2_c4_c5_angle_degrees": 330, "energy_kj_per_mol": 0.1}

Fc1ccc(N2C[C@@H]2Br)cc1:

{"c4_c5_n6_c7_angle_degrees": 0, "energy_kj_per_mol": 9.9}
{"c4_c5_n6_c7_angle_degrees": 30, "energy_kj_per_mol": 2.6}
{"c4_c5_n6_c7_angle_degrees": 60, "energy_kj_per_mol": 0.2}
{"c4_c5_n6_c7_angle_degrees": 90, "energy_kj_per_mol": 7.1}
{"c4_c5_n6_c7_angle_degrees": 120, "energy_kj_per_mol": 12.9}
{"c4_c5_n6_c7_angle_degrees": 150, "energy_kj_per_mol": 11.1}
{"c4_c5_n6_c7_angle_degrees": 180, "energy_kj_per_mol": 9.8}
{"c4_c5_n6_c7_angle_degrees": 210, "energy_kj_per_mol": 2.0}
{"c4_c5_n6_c7_angle_degrees": 240, "energy_kj_per_mol": 0.5}
{"c4_c5_n6_c7_angle_degrees": 270, "energy_kj_per_mol": 8.0}
{"c4_c5_n6_c7_angle_degrees": 300, "energy_kj_per_mol": 12.9}
{"c4_c5_n6_c7_angle_degrees": 330, "energy_kj_per_mol": 11.1}

anisole (COc1ccccc1):

{"c1_o2_c3_c4_angle_degrees": 0, "energy_kj_per_mol": 0.0}
{"c1_o2_c3_c4_angle_degrees": 30, "energy_kj_per_mol": 4.4}
{"c1_o2_c3_c4_angle_degrees": 60, "energy_kj_per_mol": 11.4}
{"c1_o2_c3_c4_angle_degrees": 90, "energy_kj_per_mol": 12.9}
{"c1_o2_c3_c4_angle_degrees": 120, "energy_kj_per_mol": 11.7}
{"c1_o2_c3_c4_angle_degrees": 150, "energy_kj_per_mol": 4.9}
{"c1_o2_c3_c4_angle_degrees": 180, "energy_kj_per_mol": 0.0}
{"c1_o2_c3_c4_angle_degrees": 210, "energy_kj_per_mol": 4.9}
{"c1_o2_c3_c4_angle_degrees": 240, "energy_kj_per_mol": 11.7}
{"c1_o2_c3_c4_angle_degrees": 270, "energy_kj_per_mol": 12.9}
{"c1_o2_c3_c4_angle_degrees": 300, "energy_kj_per_mol": 11.4}
{"c1_o2_c3_c4_angle_degrees": 330, "energy_kj_per_mol": 4.4}